Proton affinities (calculated, isolated molecules, 298.15 K, machine-learned potential, ±0.5 kcal/mol):

CC(=O)n1cnnn1

ion formed: atom, proton affinity (kcal/mol)
CC(=O)n1c[nH+]nn1: N, 202.4
CC(=O)n1cn[nH+]n1: N, 200.3
CC(=O)n1cnn[nH+]1: N, 186.5
CC(=[OH+])n1cnnn1: O, 178.1

O=C1CC(Cc2ccccc2)CN1S

[OH+]=C1CC(Cc2ccccc2)CN1S: O, 219.7

NC1CCC(NO)C1

[NH3+]C1CCC(NO)C1: N, 231.5
NC1CCC([NH2+]O)C1: N, 230.9

CC(=O)c1ccc(C2CC2)nc1

CC(=O)c1ccc(C2CC2)[nH+]c1: N, 223.6
CC(=[OH+])c1ccc(C2CC2)nc1: O, 205.3

CS(=O)(=O)C1(C(O)c2ccncc2)CN(B(O)O)Cc2c[nH]nc21

CS(=O)(=O)C1(C(O)c2cc[nH+]cc2)CN(B(O)O)Cc2c[nH]nc21: N, 235.2
CS(=O)(=O)C1(C(O)c2ccncc2)CN(B(O)O)Cc2c[nH][nH+]c21: N, 218.0
CS(=O)(=[OH+])C1(C(O)c2ccncc2)CN(B(O)O)Cc2c[nH]nc21: O, 213.2
CS(=O)(=O)C1(C(O)c2ccncc2)CN(B(O)[OH2+])Cc2c[nH]nc21: O, 189.3

N#Cc1ccc(CC(F)F)cc1

[NH+]#Cc1ccc(CC(F)F)cc1: N, 195.3